# Bond dissociation enthalpy by substituent (computed, isolated molecules, 298.15 K, from a machine-learned potential, ±2 kJ/mol)

substituent: molecule | product | bond dissociation enthalpy (kJ/mol)
- nitro: CC(=O)Cc1ccc([N+](=O)[O-])cc1 | CC(=O)Cc1c[c]c([N+](=O)[O-])cc1 + [H] | 483.5
- amino: CC(=O)Cc1ccc(N)cc1 | CC(=O)Cc1c[c]c(N)cc1 + [H] | 473.6
- aminomethyl: CC(=O)Cc1ccc(CN)cc1 | CC(=O)Cc1c[c]c(CN)cc1 + [H] | 470.8
- dimethylphosphino: CC(=O)Cc1ccc(P(C)C)cc1 | CC(=O)Cc1c[c]c(P(C)C)cc1 + [H] | 466.0
- methoxy: COc1ccc(CC(C)=O)cc1 | COc1[c]cc(CC(C)=O)cc1 + [H] | 470.9
- methoxycarbonyl: COC(=O)c1ccc(CC(C)=O)cc1 | COC(=O)c1[c]cc(CC(C)=O)cc1 + [H] | 475.8